Tautomers, calculated (isolated molecules, 298.15 K, ±2 kJ/mol):

| tautomer A | tautomer B | ΔH (A to B) (kJ/mol) | ΔG (A to B) (kJ/mol) |
| --- | --- | --- | --- |
| CC(=O)OC1C=C(O)N(C#N)C1 | CC(=O)OC1CC(=O)N(C#N)C1 | -90.0 | -88.9 |
| C=C(O)OC1C=C(O)N(C#N)C1 | CC(=O)OC1CC(=O)N(C#N)C1 | -199.7 | -201.9 |
| C=C(O)OC1CC(=O)N(C#N)C1 | CC(=O)OC1CC(=O)N(C#N)C1 | -111.2 | -114.0 |
| COC=CC(=CO)C(F)F | COC=CC(C=O)C(F)F | -16.0 | -17.7 |
| OC(O)=CC#CCc1ccco1 | O=C(O)CC#CCc1ccco1 | -70.7 | -72.3 |
| CC(C)C1CC=C(O)O1 | CC(C)C1CCC(=O)O1 | -103.1 | -101.8 |
| C=C(O)Nc1cccnc1P(C)(C)=O | CC(=O)Nc1cccnc1P(C)(C)=O | -112.5 | -114.9 |
| CC(O)=Nc1cccnc1P(C)(C)=O | CC(=O)Nc1cccnc1P(C)(C)=O | -58.4 | -61.8 |
| C=C(O)Oc1ccnc(-c2ccccc2)n1 | CC(=O)Oc1ccnc(-c2ccccc2)n1 | -83.4 | -87.5 |